**Deprotonation enthalpies, calculated (gas phase, 298.15 K, from a machine-learned potential, ±2 kJ/mol)**

CCOC(=O)C(N)C(C)=O:

{"ion_formed": "CCOC(=O)[C-](N)C(C)=O", "atom": "C", "deprotonation_enthalpy_kj_per_mol": 1435.5}
{"ion_formed": "[CH2-]C(=O)C(N)C(=O)OCC", "atom": "C", "deprotonation_enthalpy_kj_per_mol": 1494.8}
{"ion_formed": "CCOC(=O)C([NH-])C(C)=O", "atom": "N", "deprotonation_enthalpy_kj_per_mol": 1585.3}

CCOC(=O)C(N)CC:

{"ion_formed": "CCOC(=O)[C-](N)CC", "atom": "C", "deprotonation_enthalpy_kj_per_mol": 1554.9}
{"ion_formed": "CCOC(=O)C([NH-])CC", "atom": "N", "deprotonation_enthalpy_kj_per_mol": 1617.8}

CCOC(=O)C(N)CO:

{"ion_formed": "CCOC(=O)C(N)C[O-]", "atom": "O", "deprotonation_enthalpy_kj_per_mol": 1530.6}
{"ion_formed": "CCOC(=O)[C-](N)CO", "atom": "C", "deprotonation_enthalpy_kj_per_mol": 1532.3}
{"ion_formed": "CCOC(=O)C([NH-])CO", "atom": "N", "deprotonation_enthalpy_kj_per_mol": 1575.5}

CCOC(=O)C(N)N:

{"ion_formed": "CCOC(=O)[C-](N)N", "atom": "C", "deprotonation_enthalpy_kj_per_mol": 1561.1}
{"ion_formed": "CCOC(=O)C([NH-])N", "atom": "N", "deprotonation_enthalpy_kj_per_mol": 1593.9}

CCOC(=O)C(N)NC(C)=O:

{"ion_formed": "CCOC(=O)C(N)[N-]C(C)=O", "atom": "N", "deprotonation_enthalpy_kj_per_mol": 1469.6}
{"ion_formed": "CCOC(=O)[C-](N)NC(C)=O", "atom": "C", "deprotonation_enthalpy_kj_per_mol": 1505.1}
{"ion_formed": "[CH2-]C(=O)NC(N)C(=O)OCC", "atom": "C", "deprotonation_enthalpy_kj_per_mol": 1546.8}
{"ion_formed": "CCOC(=O)C([NH-])NC(C)=O", "atom": "N", "deprotonation_enthalpy_kj_per_mol": 1561.8}

CCOC(=O)C(N)O:

{"ion_formed": "CCOC(=O)C(N)[O-]", "atom": "O", "deprotonation_enthalpy_kj_per_mol": 1520.4}
{"ion_formed": "CCOC(=O)[C-](N)O", "atom": "C", "deprotonation_enthalpy_kj_per_mol": 1567.1}
{"ion_formed": "CCOC(=O)C([NH-])O", "atom": "N", "deprotonation_enthalpy_kj_per_mol": 1575.0}